Isomers (calculated, gas phase, 298.15 K):

**C10H14 (±1.9 kJ/mol)**

| isomer | enthalpy above the lowest of these (kJ/mol) |
| --- | --- |
| C=C[C@@H]1C=C(C2CCC2)C1 | 293.7 |
| C=CC1=CCC[C@@H]1C(=C)C | 151.1 |
| C=C(C)C1=C[C@@H]2CC[C@H]1C2 | 120.5 |
| CC[C@@H](C)c1ccccc1 | 4.0 |
| CCc1cccc(CC)c1 | 0.0 |

**C6H6F3NO2 (±0.9 kJ/mol)**

| isomer | enthalpy above the lowest of these (kJ/mol) |
| --- | --- |
| CC(=O)O/C=C\C=N/C(F)(F)F | 14.2 |
| CC(=O)O/C=C/C=N\C(F)(F)F | 9.7 |
| CC(=O)O/C=C/C=N/C(F)(F)F | 0.7 |
| CC(=O)O/C=C\C=N\C(F)(F)F | 0.0 |